**Conformers, calculated (isolated molecules, atoms numbered as in the SMILES, hydrogens last, from a machine-learned potential, ±0.4 kJ/mol)**

**CC(=O)N/C=C\[C@H]1C[C@H]1P(C)C**

{"conformer": "1", "shape": "C1-C2-N4-C5 -179°; C2-N4-C5-C6 -179°; C5-C6-C7-C8 -169°; C8-C9-P10-C11 -103°", "energy_above_the_lowest_kj_per_mol": 0.00}
{"conformer": "2", "shape": "C1-C2-N4-C5 180°; C2-N4-C5-C6 180°; C5-C6-C7-C8 58°; C8-C9-P10-C11 -98°", "energy_above_the_lowest_kj_per_mol": 2.51}
{"conformer": "3", "shape": "C1-C2-N4-C5 1°; C2-N4-C5-C6 -178°; C5-C6-C7-C8 -170°; C8-C9-P10-C11 -103°", "energy_above_the_lowest_kj_per_mol": 4.26}
{"conformer": "4", "shape": "C1-C2-N4-C5 -174°; C2-N4-C5-C6 178°; C5-C6-C7-C8 -142°; C8-C9-P10-C11 13°", "energy_above_the_lowest_kj_per_mol": 6.34}
{"conformer": "5", "shape": "C1-C2-N4-C5 -2°; C2-N4-C5-C6 -179°; C5-C6-C7-C8 58°; C8-C9-P10-C11 -96°", "energy_above_the_lowest_kj_per_mol": 7.23}

**CC(=O)N/C=C/[C@H]1C[C@H]1[Si](C)(C)C**

{"conformer": "1", "shape": "C1-C2-N4-C5 179°; C2-N4-C5-C6 178°; C5-C6-C7-C8 24°; C8-C9-Si10-C11 138°", "energy_above_the_lowest_kj_per_mol": 0.00}
{"conformer": "2", "shape": "C1-C2-N4-C5 179°; C2-N4-C5-C6 -179°; C5-C6-C7-C8 152°; C8-C9-Si10-C11 139°", "energy_above_the_lowest_kj_per_mol": 0.68}
{"conformer": "3", "shape": "C1-C2-N4-C5 -1°; C2-N4-C5-C6 177°; C5-C6-C7-C8 25°; C8-C9-Si10-C11 -106°", "energy_above_the_lowest_kj_per_mol": 4.93}
{"conformer": "4", "shape": "C1-C2-N4-C5 175°; C2-N4-C5-C6 10°; C5-C6-C7-C8 29°; C8-C9-Si10-C11 13°", "energy_above_the_lowest_kj_per_mol": 6.81}

**CC(=O)N/C=C/[C@H]1C[C@@H]1[Si](C)(C)C**

{"conformer": "1", "shape": "C1-C2-N4-C5 -178°; C2-N4-C5-C6 -179°; C5-C6-C7-C8 -96°; C8-C9-Si10-C11 -151°", "energy_above_the_lowest_kj_per_mol": 0.00}
{"conformer": "2", "shape": "C1-C2-N4-C5 -179°; C2-N4-C5-C6 178°; C5-C6-C7-C8 24°; C8-C9-Si10-C11 -37°", "energy_above_the_lowest_kj_per_mol": 1.07}
{"conformer": "3", "shape": "C1-C2-N4-C5 178°; C2-N4-C5-C6 -180°; C5-C6-C7-C8 24°; C8-C9-Si10-C11 -25°", "energy_above_the_lowest_kj_per_mol": 1.39}
{"conformer": "4", "shape": "C1-C2-N4-C5 -178°; C2-N4-C5-C6 180°; C5-C6-C7-C8 -37°; C8-C9-Si10-C11 -35°", "energy_above_the_lowest_kj_per_mol": 5.57}
{"conformer": "5", "shape": "C1-C2-N4-C5 1°; C2-N4-C5-C6 -178°; C5-C6-C7-C8 -97°; C8-C9-Si10-C11 91°", "energy_above_the_lowest_kj_per_mol": 5.72}